**Dissociation curves (calculated, isolated molecules, molecules kept rigid in the shapes that they have in contact, zero with the same shapes far apart, from a machine-learned potential, ±0.4 kJ/mol)**

**O=COCCl and hydrogen fluoride (F), O···H**

{"distance_angstrom": 1.33, "energy_kj_per_mol": -3.6}
{"distance_angstrom": 1.53, "energy_kj_per_mol": -30.1}
{"distance_angstrom": 1.73, "energy_kj_per_mol": -35.5}
{"distance_angstrom": 1.93, "energy_kj_per_mol": -32.8}
{"distance_angstrom": 2.13, "energy_kj_per_mol": -27.6}
{"distance_angstrom": 2.43, "energy_kj_per_mol": -19.6}
{"distance_angstrom": 2.73, "energy_kj_per_mol": -13.4}
{"distance_angstrom": 3.23, "energy_kj_per_mol": -6.8}
{"distance_angstrom": 3.73, "energy_kj_per_mol": -3.4}
{"distance_angstrom": 4.73, "energy_kj_per_mol": -0.9}
{"distance_angstrom": 5.73, "energy_kj_per_mol": -0.2}
{"distance_angstrom": 7.73, "energy_kj_per_mol": 0.0}

**C=C[C@@H](O)Cl and phenol (Oc1ccccc1), Cl···H**

{"distance_angstrom": 2.03, "energy_kj_per_mol": -21.5}
{"distance_angstrom": 2.23, "energy_kj_per_mol": -37.5}
{"distance_angstrom": 2.43, "energy_kj_per_mol": -41.2}
{"distance_angstrom": 2.63, "energy_kj_per_mol": -39.0}
{"distance_angstrom": 2.83, "energy_kj_per_mol": -34.3}
{"distance_angstrom": 3.13, "energy_kj_per_mol": -26.2}
{"distance_angstrom": 3.43, "energy_kj_per_mol": -19.2}
{"distance_angstrom": 3.93, "energy_kj_per_mol": -11.1}
{"distance_angstrom": 4.43, "energy_kj_per_mol": -6.4}
{"distance_angstrom": 5.43, "energy_kj_per_mol": -2.4}
{"distance_angstrom": 6.43, "energy_kj_per_mol": -1.1}
{"distance_angstrom": 8.43, "energy_kj_per_mol": -0.3}

**COCB(C)C and dimethylamine (CNC), B···C**

{"distance_angstrom": 3.12, "energy_kj_per_mol": -9.0}
{"distance_angstrom": 3.32, "energy_kj_per_mol": -19.1}
{"distance_angstrom": 3.52, "energy_kj_per_mol": -21.5}
{"distance_angstrom": 3.72, "energy_kj_per_mol": -20.2}
{"distance_angstrom": 3.92, "energy_kj_per_mol": -17.5}
{"distance_angstrom": 4.22, "energy_kj_per_mol": -13.2}
{"distance_angstrom": 4.52, "energy_kj_per_mol": -9.6}
{"distance_angstrom": 5.02, "energy_kj_per_mol": -5.6}
{"distance_angstrom": 5.52, "energy_kj_per_mol": -3.3}
{"distance_angstrom": 6.52, "energy_kj_per_mol": -1.3}
{"distance_angstrom": 7.52, "energy_kj_per_mol": -0.7}
{"distance_angstrom": 9.52, "energy_kj_per_mol": -0.2}

**NCC1=C[C@@H]1O and ethanol (CCO), N···H**

{"distance_angstrom": 1.54, "energy_kj_per_mol": -33.4}
{"distance_angstrom": 1.74, "energy_kj_per_mol": -52.0}
{"distance_angstrom": 1.94, "energy_kj_per_mol": -56.2}
{"distance_angstrom": 2.14, "energy_kj_per_mol": -53.7}
{"distance_angstrom": 2.34, "energy_kj_per_mol": -48.1}
{"distance_angstrom": 2.64, "energy_kj_per_mol": -37.7}
{"distance_angstrom": 2.94, "energy_kj_per_mol": -27.4}
{"distance_angstrom": 3.44, "energy_kj_per_mol": -13.8}
{"distance_angstrom": 3.94, "energy_kj_per_mol": -5.6}
{"distance_angstrom": 4.94, "energy_kj_per_mol": 0.2}
{"distance_angstrom": 5.94, "energy_kj_per_mol": 0.7}
{"distance_angstrom": 7.94, "energy_kj_per_mol": 0.3}

**acetone (CC(C)=O) and carbon disulfide (S=C=S), C···S**

{"distance_angstrom": 3.12, "energy_kj_per_mol": -5.1}
{"distance_angstrom": 3.32, "energy_kj_per_mol": -10.0}
{"distance_angstrom": 3.52, "energy_kj_per_mol": -11.1}
{"distance_angstrom": 3.72, "energy_kj_per_mol": -10.5}
{"distance_angstrom": 3.92, "energy_kj_per_mol": -9.2}
{"distance_angstrom": 4.22, "energy_kj_per_mol": -7.0}
{"distance_angstrom": 4.52, "energy_kj_per_mol": -5.2}
{"distance_angstrom": 5.02, "energy_kj_per_mol": -3.0}
{"distance_angstrom": 5.52, "energy_kj_per_mol": -1.8}
{"distance_angstrom": 6.52, "energy_kj_per_mol": -0.7}
{"distance_angstrom": 7.52, "energy_kj_per_mol": -0.3}
{"distance_angstrom": 9.52, "energy_kj_per_mol": -0.1}

**N[C@@H]1CCN=N1 and methylamine (CN), N···N**

{"distance_angstrom": 2.75, "energy_kj_per_mol": -17.2}
{"distance_angstrom": 2.95, "energy_kj_per_mol": -26.0}
{"distance_angstrom": 3.15, "energy_kj_per_mol": -28.2}
{"distance_angstrom": 3.35, "energy_kj_per_mol": -26.9}
{"distance_angstrom": 3.55, "energy_kj_per_mol": -24.1}
{"distance_angstrom": 3.85, "energy_kj_per_mol": -19.0}
{"distance_angstrom": 4.15, "energy_kj_per_mol": -14.4}
{"distance_angstrom": 4.65, "energy_kj_per_mol": -8.7}
{"distance_angstrom": 5.15, "energy_kj_per_mol": -5.2}
{"distance_angstrom": 6.15, "energy_kj_per_mol": -2.1}
{"distance_angstrom": 7.15, "energy_kj_per_mol": -1.0}
{"distance_angstrom": 9.15, "energy_kj_per_mol": -0.3}